# Calculated electron affinities of radicals (gas phase, 298.15 K, ±0.5 kcal/mol)

radical,anion,electron affinity (kcal/mol)
CCc1cnc([NH])cn1,CCc1cnc([NH-])cn1,50.9
CCc1cnc([S])cn1,CCc1cnc([S-])cn1,64.5
COc1cnc([NH])cn1,COc1cnc([NH-])cn1,43.9
COc1cnc([O])cn1,COc1cnc([O-])cn1,59.0
CSc1cnc([NH])cn1,CSc1cnc([NH-])cn1,53.3